Reaction enthalpies from bond strengths (calculated, gas phase, 298.15 K, bond dissociation enthalpies in kcal/mol, ±0.5 kcal/mol)

C=CCCOS(C)(=O)=O + hydrogen peroxide (OO) -> CS(=O)(=O)OCCC=CO + water (O)
Broken: C-H in C=CCCOS(C)(=O)=O 111.2, O-O in hydrogen peroxide (OO) 50.1
Formed: C-O in CS(=O)(=O)OCCC=CO 112.0, H-O in water (O) 118.6
ΔH = 161.3 - 230.6 = -69.3 kcal/mol